Reaction energies (computed, gas phase, 298.15 K, ±0.019 to 0.04 eV):

reaction	type	heat of reaction (eV)	Gibbs energy of reaction (eV)
CC#Cc1ccc(Cl)[nH]1 + chlorine, ClCl ⇌ CC#Cc1cc(Cl)c(Cl)[nH]1 + hydrogen chloride, Cl	chlorination of the aromatic ring	-1.135	-1.119
CC#Cc1ccc(Cl)[nH]1 + chlorine, ClCl ⇌ CC#Cc1[nH]c(Cl)cc1Cl + hydrogen chloride, Cl	chlorination of the aromatic ring	-1.162	-1.148
CC#Cc1ccc(Cl)[nH]1 + nitric acid, O[N+](=O)[O-] ⇌ CC#Cc1[nH]c(Cl)cc1[N+](=O)[O-] + water, O	nitration of the aromatic ring with nitric acid	-1.218	-1.160
CC#Cc1ccc(Cl)[nH]1 + hydrogen, [H][H] ⇌ CC=Cc1ccc(Cl)[nH]1	hydrogenation of the C#C bond to C=C	-1.730	-1.318
CC(C)(C)c1ccncc1C(=O)O + chlorine, ClCl ⇌ CC(C)(C)c1ccnc(Cl)c1C(=O)O + hydrogen chloride, Cl	chlorination of the aromatic ring	-1.246	-1.217
CC(C)(C)c1ccncc1C(=O)O + chlorine, ClCl ⇌ CC(C)(C)c1cc(Cl)ncc1C(=O)O + hydrogen chloride, Cl	chlorination of the aromatic ring	-1.338	-1.315
CC(C)(C)c1ccncc1C(=O)O + nitric acid, O[N+](=O)[O-] ⇌ CC(C)(C)c1c(C(=O)O)cncc1[N+](=O)[O-] + water, O	nitration of the aromatic ring with nitric acid	-0.859	-0.793
CC(C)(C)c1ccncc1C(=O)O + chlorine, ClCl ⇌ CC(C)(CCl)c1ccncc1C(=O)O + hydrogen chloride, Cl	chlorination of a saturated carbon	-1.238	-1.204
CC(C)(C)C1CCCC(C(=O)O)N1 + methanol, CO ⇌ COC(=O)C1CCCC(C(C)(C)C)N1 + water, O	esterification with methanol	-0.210	-0.172
CC(C)(C)C1CCCC(C(=O)O)N1 + chlorine, ClCl ⇌ CC(C)(C)C1CCC(Cl)C(C(=O)O)N1 + hydrogen chloride, Cl	chlorination of a saturated carbon	-1.265	-1.261
CC(C)(C)C1CCCC(C(=O)O)N1 + chlorine, ClCl ⇌ CC(C)(C)C1(Cl)CCCC(C(=O)O)N1 + hydrogen chloride, Cl	chlorination of a saturated carbon	-1.585	-1.564
CC(C)(C)C1CCCC(C(=O)O)N1 + methane, C ⇌ ethane, CC + CC(C)C1CCCC(C(=O)O)N1	exchange of groups with methane	0.181	0.114
COC(=O)Cc1ccco1 + nitric acid, O[N+](=O)[O-] ⇌ COC(=O)Cc1ccc([N+](=O)[O-])o1 + water, O	nitration of the aromatic ring with nitric acid	-1.138	-1.067
COC(=O)Cc1ccco1 + nitric acid, O[N+](=O)[O-] ⇌ COC(=O)Cc1cc([N+](=O)[O-])co1 + water, O	nitration of the aromatic ring with nitric acid	-1.199	-1.132
COC(=O)Cc1ccco1 + chlorine, ClCl ⇌ COC(=O)Cc1cc(Cl)co1 + hydrogen chloride, Cl	chlorination of the aromatic ring	-1.133	-1.106
COC(=O)Cc1ccco1 + methane, C ⇌ methyl acetate, COC(C)=O + 2-methylfuran, Cc1ccco1	exchange of groups with methane	-0.009	-0.126
FCSCBr + hydrogen chloride, Cl ⇌ FCSCCl + hydrogen bromide, Br	exchange of bromine for chlorine	0.103	0.101
FCSCBr + chlorine, ClCl ⇌ FC(Cl)SCBr + hydrogen chloride, Cl	chlorination of a saturated carbon	-1.174	-1.147
FCSCBr + chlorine, ClCl ⇌ FCSC(Cl)Br + hydrogen chloride, Cl	chlorination of a saturated carbon	-1.001	-0.976
FCSCBr + hydrogen peroxide, OO ⇌ O=S(CF)CBr + water, O	oxidation of the sulfur atom with hydrogen peroxide	-1.963	-1.901
COc1cccc(C=CCCl)c1 + water, O ⇌ COc1cccc(CC(O)CCl)c1	addition of water to the C=C bond	-0.450	0.076
COc1cccc(C=CCCl)c1 + water, O ⇌ COc1cccc(C=CCO)c1 + hydrogen chloride, Cl	exchange of chlorine for hydroxyl	0.255	0.274
COc1cccc(C=CCCl)c1 + hydrogen chloride, Cl ⇌ COc1cccc(CC(Cl)CCl)c1	addition of hydrogen chloride to the C=C bond	-0.601	-0.093
COc1cccc(C=CCCl)c1 + hydrogen bromide, Br ⇌ COc1cccc(CC(Br)CCl)c1	addition of hydrogen bromide to the C=C bond	-0.694	-0.178
CC(=O)CCPc1ccc(C)cc1 + methane, C ⇌ 2-butanone, CCC(C)=O + CPc1ccc(C)cc1	exchange of groups with methane	0.132	-0.024
CC(=O)CCPc1ccc(C)cc1 + chlorine, ClCl ⇌ CC(=O)CC(Cl)Pc1ccc(C)cc1 + hydrogen chloride, Cl	chlorination of a saturated carbon	-1.233	-1.195
CC(=O)CCPc1ccc(C)cc1 + methanol, CO ⇌ COC(C)(O)CCPc1ccc(C)cc1	addition of methanol to the carbonyl group	-0.383	0.223
CC(=O)CCPc1ccc(C)cc1 + nitric acid, O[N+](=O)[O-] ⇌ CC(=O)CCPc1ccc(C)cc1[N+](=O)[O-] + water, O	nitration of the aromatic ring with nitric acid	-1.184	-1.101
O=Cc1ccccc1CO ⇌ O=Cc1ccccc1C=O + hydrogen, [H][H]	loss of hydrogen from the alcohol	0.839	0.416
O=Cc1ccccc1CO + methanol, CO ⇌ COC(O)c1ccccc1CO	addition of methanol to the carbonyl group	-0.274	0.267
O=Cc1ccccc1CO + methane, C ⇌ formaldehyde, C=O + Cc1ccccc1CO	exchange of groups with methane	0.589	0.493
O=Cc1ccccc1CO + chlorine, ClCl ⇌ O=Cc1ccccc1C(O)Cl + hydrogen chloride, Cl	chlorination of a saturated carbon	-1.397	-1.366